## Calculated electron affinities of radicals (isolated molecules, 298.15 K, ±3 kJ/mol)

{"radical": "CN(C)c1cccc2cc([NH])[nH]c12", "anion": "CN(C)c1cccc2cc([NH-])[nH]c12", "electron_affinity_kj_per_mol": 156.7}
{"radical": "CN(C)c1cccc2c1[N]C(N)=C2", "anion": "CN(C)c1cccc2cc(N)[n-]c12", "electron_affinity_kj_per_mol": 209.0}
{"radical": "CN(C)c1cccc2cc([O])[nH]c12", "anion": "CN(C)c1cccc2cc([O-])[nH]c12", "electron_affinity_kj_per_mol": 196.9}
{"radical": "CN(C)c1cccc2c1[N]C(O)=C2", "anion": "CN(C)c1cccc2cc(O)[n-]c12", "electron_affinity_kj_per_mol": 228.2}
{"radical": "CN(C)c1cccc2c1[N]C([N+](=O)[O-])=C2", "anion": "CN(C)c1cccc2cc([N+](=O)[O-])[n-]c12", "electron_affinity_kj_per_mol": 285.1}
{"radical": "COC(=O)c1cc2cccc(C([O])=O)c2[nH]1", "anion": "COC(=O)c1cc2cccc(C(=O)[O-])c2[nH]1", "electron_affinity_kj_per_mol": 388.8}
{"radical": "COC(=O)C1=Cc2cccc(C(=O)O)c2[N]1", "anion": "COC(=O)c1cc2cccc(C(=O)O)c2[n-]1", "electron_affinity_kj_per_mol": 372.1}
{"radical": "COC(=O)C1=Cc2cccc(C(=O)OC)c2[N]1", "anion": "COC(=O)c1cc2cccc(C(=O)OC)c2[n-]1", "electron_affinity_kj_per_mol": 300.9}
{"radical": "[CH2]C(=O)c1cccc2cc(C(=O)OC)[nH]c12", "anion": "[CH2-]C(=O)c1cccc2cc(C(=O)OC)[nH]c12", "electron_affinity_kj_per_mol": 233.9}
{"radical": "COC(=O)C1=Cc2cccc(C(C)=O)c2[N]1", "anion": "COC(=O)c1cc2cccc(C(C)=O)c2[n-]1", "electron_affinity_kj_per_mol": 311.3}
{"radical": "COC(=O)C1=Cc2cccc(C(C)C)c2[N]1", "anion": "COC(=O)c1cc2cccc(C(C)C)c2[n-]1", "electron_affinity_kj_per_mol": 277.9}
{"radical": "COC(=O)c1cc2cccc(C([NH])=O)c2[nH]1", "anion": "COC(=O)c1cc2cccc(C([NH-])=O)c2[nH]1", "electron_affinity_kj_per_mol": 334.1}
{"radical": "COC(=O)C1=Cc2cccc(C(N)=O)c2[N]1", "anion": "COC(=O)c1cc2cccc(C(N)=O)c2[n-]1", "electron_affinity_kj_per_mol": 319.2}
{"radical": "COC(=O)C1=Cc2cccc(C=O)c2[N]1", "anion": "COC(=O)c1cc2cccc(C=O)c2[n-]1", "electron_affinity_kj_per_mol": 314.5}
{"radical": "COC(=O)C1=Cc2cccc(CN)c2[N]1", "anion": "COC(=O)c1cc2cccc(CN)c2[n-]1", "electron_affinity_kj_per_mol": 291.5}
{"radical": "COC(=O)C1=Cc2cccc(CO)c2[N]1", "anion": "COC(=O)c1cc2cccc(CO)c2[n-]1", "electron_affinity_kj_per_mol": 308.1}
{"radical": "COC(=O)C1=Cc2cccc(Cl)c2[N]1", "anion": "COC(=O)c1cc2cccc(Cl)c2[n-]1", "electron_affinity_kj_per_mol": 299.5}